**Conformers (computed, gas phase, atoms numbered as in the SMILES, hydrogens last, ±0.1 kcal/mol)**

**N#Cc1oc(C(N)=O)cc1[N+](=O)[O-]**

conformer: shape | relative energy (kcal/mol)
1: O4-C5-C6-N7 0°; C5-C6-N7-H14 1°; C9-C10-N11-O12 0° | 0.00
2: O4-C5-C6-N7 180°; C5-C6-N7-H14 -180°; C9-C10-N11-O12 -180° | 3.55

**CP(C)[C@@H](O)[C@@H](O)CS(C)(=O)=O**

1: C1-P2-C4-O5 68°; P2-C4-O5-H20 176°; P2-C4-C6-O7 -179°; C4-C6-O7-H22 172°; C4-C6-C8-S9 170°; hydrogen bond O7-H···O11 2.00 Å | 0.00
2: C1-P2-C4-O5 62°; P2-C4-O5-H20 73°; P2-C4-C6-O7 -175°; C4-C6-O7-H22 20°; C4-C6-C8-S9 -74°; hydrogen bond O5-H···O11 1.81 Å; hydrogen bond O7-H···O5 2.05 Å | 0.52
3: C1-P2-C4-O5 68°; P2-C4-O5-H20 66°; P2-C4-C6-O7 -168°; C4-C6-O7-H22 21°; C4-C6-C8-S9 -73°; hydrogen bond O5-H···O12 1.81 Å; hydrogen bond O7-H···O5 2.03 Å | 1.44
4: C1-P2-C4-O5 163°; P2-C4-O5-H20 50°; P2-C4-C6-O7 60°; C4-C6-O7-H22 175°; C4-C6-C8-S9 166°; hydrogen bond O7-H···O11 2.02 Å | 2.33
5: C1-P2-C4-O5 -41°; P2-C4-O5-H20 -152°; P2-C4-C6-O7 61°; C4-C6-O7-H22 -42°; C4-C6-C8-S9 -43°; hydrogen bond O5-H···O12 1.94 Å | 2.61

**CP(C)[C@@H](O)[C@H](O)CS(C)(=O)=O**

1: C1-P2-C4-O5 -46°; P2-C4-O5-H20 166°; P2-C4-C6-O7 -173°; C4-C6-O7-H22 -178°; C4-C6-C8-S9 -172°; hydrogen bond O5-H···O7 2.08 Å; hydrogen bond O7-H···O12 1.98 Å | 0.00
2: C1-P2-C4-O5 -42°; P2-C4-O5-H20 78°; P2-C4-C6-O7 -72°; C4-C6-O7-H22 -167°; C4-C6-C8-S9 -177°; hydrogen bond O7-H···O11 1.91 Å | 0.57
3: C1-P2-C4-O5 -42°; P2-C4-O5-H20 76°; P2-C4-C6-O7 -71°; C4-C6-O7-H22 -170°; C4-C6-C8-S9 -173°; hydrogen bond O7-H···O11 1.97 Å | 0.73
4: C1-P2-C4-O5 52°; P2-C4-O5-H20 164°; P2-C4-C6-O7 -174°; C4-C6-O7-H22 -78°; C4-C6-C8-S9 64°; hydrogen bond O5-H···O7 2.14 Å; hydrogen bond O7-H···O11 1.95 Å | 1.28

**COc1ccc([C@@H](C#N)Cc2ccccc2)cc1**

1: C1-O2-C3-C4 180°; C5-C6-C7-C8 153°; C6-C7-C10-C11 -58°; C7-C10-C11-C12 -86° | 0.00
2: C1-O2-C3-C4 -180°; C5-C6-C7-C8 -44°; C6-C7-C10-C11 62°; C7-C10-C11-C12 85° | 0.10
3: C1-O2-C3-C4 2°; C5-C6-C7-C8 142°; C6-C7-C10-C11 60°; C7-C10-C11-C12 83° | 0.11
4: C1-O2-C3-C4 178°; C5-C6-C7-C8 -35°; C6-C7-C10-C11 -59°; C7-C10-C11-C12 -86° | 0.29
5: C1-O2-C3-C4 179°; C5-C6-C7-C8 159°; C6-C7-C10-C11 173°; C7-C10-C11-C12 -86° | 0.77

**c1cc2c(cn1)[C@@H](OC1CCCCC1)CSC2**

1: C4-C7-O8-C9 -156°; C7-O8-C9-C10 85°; O8 on C9 equatorial | 0.00
2: C4-C7-O8-C9 -151°; C7-O8-C9-C10 85°; O8 on C9 equatorial | 0.22
3: C4-C7-O8-C9 -128°; C7-O8-C9-C10 -69°; O8 on C9 equatorial | 0.30
4: C4-C7-O8-C9 -123°; C7-O8-C9-C10 -64°; O8 on C9 equatorial | 2.23
5: C4-C7-O8-C9 -171°; C7-O8-C9-C10 -95°; O8 on C9 equatorial | 3.22

**CC(C)(C)N1CCN(Cc2ccccc2)CC1**

1: C1-C2-N5-C6 176°; C7-N8-C9-C10 67°; N8-C9-C10-C11 -127°; C2 on N5 equatorial; C9 on N8 equatorial | 0.00
2: C1-C2-N5-C6 59°; C7-N8-C9-C10 -61°; N8-C9-C10-C11 -14°; C2 on N5 equatorial; C9 on N8 equatorial | 5.09
3: C1-C2-N5-C6 56°; C7-N8-C9-C10 69°; N8-C9-C10-C11 91°; C2 on N5 equatorial; C9 on N8 axial | 5.82